Interaction energies of N[C@@H](Br)CO and CN (methylamine), H···N (calculated, isolated molecules, molecules kept rigid in the shapes that they have in contact, zero with the same shapes far apart, machine-learned potential, ±0.004 eV):

distance (Å): interaction energy (eV)
- 1.47: -0.205
- 1.67: -0.440
- 1.87: -0.492
- 2.07: -0.463
- 2.27: -0.404
- 2.57: -0.307
- 2.87: -0.225
- 3.37: -0.131
- 3.87: -0.076
- 4.87: -0.029
- 5.87: -0.013
- 7.87: -0.004